Enthalpies of isomers, calculated (isolated molecules, 298.15 K, from a machine-learned potential, ±1.8 kJ/mol):

C11H11F4N3O3

{"isomer": "N#CO[C@](F)(Cc1ccon1)O[C@]1(C(F)(F)F)CCNC1", "enthalpy_above_the_lowest_of_these_kj_per_mol": 1.0}
{"isomer": "N#CO[C@](F)(Cc1ccon1)O[C@@]1(C(F)(F)F)CCNC1", "enthalpy_above_the_lowest_of_these_kj_per_mol": 0.0}

C9H11ClO3

{"isomer": "O=C(CCCl)C[C@H](O)c1ccco1", "enthalpy_above_the_lowest_of_these_kj_per_mol": 55.2}
{"isomer": "CC(=O)O[C@H](Cl)CCc1ccco1", "enthalpy_above_the_lowest_of_these_kj_per_mol": 0.0}
{"isomer": "CO[C@](O)(CO)c1ccc(Cl)cc1", "enthalpy_above_the_lowest_of_these_kj_per_mol": 8.4}